Reaction enthalpies from bond strengths, calculated (gas phase, 298.15 K, bond dissociation enthalpies in kJ/mol, machine-learned potential, ±2 kJ/mol)

C#CCC(N)CCO + hydrogen bromide (Br) → OCBr + C#CCC(C)N; broken C-C in C#CCC(N)CCO 372.1, Br-H in hydrogen bromide (Br) 364.7; formed C-Br in OCBr 287.5, C-H in C#CCC(C)N 428.0; ΔH 736.8 - 715.5 = 21.3 kJ/mol

NC(=O)C1CCCCO1 + bromine (BrBr) → hydrogen bromide (Br) + NC(=O)C1CCCC(Br)O1; broken H-C in NC(=O)C1CCCCO1 404.7, Br-Br in bromine (BrBr) 192.5; formed H-Br in hydrogen bromide (Br) 364.7, C-Br in NC(=O)C1CCCC(Br)O1 295.7; ΔH 597.2 - 660.4 = -63.2 kJ/mol